Calculated bond dissociation enthalpies (gas phase, 298.15 K, some bonds left out, ±0.5 kcal/mol)

CNC(=O)NC[N+](=O)[O-]

bond: radicals formed | bond dissociation enthalpy (kcal/mol)
C-N: [CH3] (methyl radical) + [NH]C(=O)NC[N+](=O)[O-] | 92.2
C-N: C[NH] + O=[C]NC[N+](=O)[O-] | 97.9
C-N: CN[C]=O + [NH]C[N+](=O)[O-] | 94.6
C-N: CNC([NH])=O + [CH2][N+](=O)[O-] | 92.7
C-H: [CH2]NC(=O)NC[N+](=O)[O-] + [H] (hydrogen atom) | 94.7
N-H: C[N]C(=O)NC[N+](=O)[O-] + [H] (hydrogen atom) | 103.6
N-H: CNC(=O)[N]C[N+](=O)[O-] + [H] (hydrogen atom) | 106.6
C-H: CNC(=O)N[CH][N+](=O)[O-] + [H] (hydrogen atom) | 88.3
C-N: [CH2]NC(=O)NC + O=[N+][O-] | 57.0

COC(=O)CCCCCN(C)C

C-O: [CH3] (methyl radical) + CN(C)CCCCCC([O])=O | 87.2
C-O: C[O] (methoxy radical) + CN(C)CCCCC[C]=O | 100.0
C-C: CO[C]=O + [CH2]CCCCN(C)C | 94.0
C-C: [CH2]C(=O)OC + [CH2]CCCN(C)C | 85.9
C-C: [CH2]CC(=O)OC + [CH2]CCN(C)C | 89.1
C-C: [CH2]CCC(=O)OC + [CH2]CN(C)C | 89.0
C-C: [CH2]CCCC(=O)OC + [CH2]N(C)C | 80.6
C-N: [CH2]CCCCC(=O)OC + C[N]C | 79.0
C-N: C[N]CCCCCC(=O)OC + [CH3] (methyl radical) | 77.4
C-H: [CH2]OC(=O)CCCCCN(C)C + [H] (hydrogen atom) | 99.1
C-H: COC(=O)[CH]CCCCN(C)C + [H] (hydrogen atom) | 93.8
C-H: COC(=O)C[CH]CCCN(C)C + [H] (hydrogen atom) | 98.6
C-H: COC(=O)CC[CH]CCN(C)C + [H] (hydrogen atom) | 98.8
C-H: COC(=O)CCC[CH]CN(C)C + [H] (hydrogen atom) | 98.5
C-H: COC(=O)CCCC[CH]N(C)C + [H] (hydrogen atom) | 92.1
C-H: [CH2]N(C)CCCCCC(=O)OC + [H] (hydrogen atom) | 93.5

CCC1SC1NC(C)=O

C-C: [CH2]C (ethyl radical) + CC(=O)NC1[CH]S1 | 90.5
C-N: CCC1[CH]S1 + CC([NH])=O | 97.2
C-C: CCC1SC1N[C]=O + [CH3] (methyl radical) | 89.0
C-H: [CH2]CC1SC1NC(C)=O + [H] (hydrogen atom) | 101.9
C-H: CC[C]1SC1NC(C)=O + [H] (hydrogen atom) | 98.1
C-H: CCC1S[C]1NC(C)=O + [H] (hydrogen atom) | 97.7
C-H: [CH2]C(=O)NC1SC1CC + [H] (hydrogen atom) | 98.5

COCC(C)C1CC1

C-O: [CH3] (methyl radical) + CC(C[O])C1CC1 | 83.5
C-O: C[O] (methoxy radical) + [CH2]C(C)C1CC1 | 86.2
C-C: [CH2]OC + C[CH]C1CC1 | 84.0
C-C: COC[CH]C1CC1 + [CH3] (methyl radical) | 87.9
C-C: C[CH]COC + [CH]1CC1 | 98.5
C-H: [CH2]OCC(C)C1CC1 + [H] (hydrogen atom) | 96.1
C-H: CO[CH]C(C)C1CC1 + [H] (hydrogen atom) | 95.4
C-H: COC[C](C)C1CC1 + [H] (hydrogen atom) | 96.7
C-H: [CH2]C(COC)C1CC1 + [H] (hydrogen atom) | 101.9
C-H: COCC(C)[C]1CC1 + [H] (hydrogen atom) | 106.4
C-H: COCC(C)C1[CH]C1 + [H] (hydrogen atom) | 108.9

O=C(O)CC(=O)CCO

C-O: O=[C]CC(=O)CCO + [OH] (hydroxyl radical) | 109.1
C-C: O=[C]O + [CH2]C(=O)CCO | 84.9
C-C: [CH2]C(=O)O + O=[C]CCO | 79.1
C-C: O=[C]CC(=O)O + [CH2]CO | 87.5
C-C: [CH2]C(=O)CC(=O)O + [CH2]O | 83.2
C-O: [CH2]CC(=O)CC(=O)O + [OH] (hydroxyl radical) | 96.7
O-H: [O]C(=O)CC(=O)CCO + [H] (hydrogen atom) | 111.0
C-H: O=C(O)[CH]C(=O)CCO + [H] (hydrogen atom) | 92.0
C-H: O=C(O)CC(=O)[CH]CO + [H] (hydrogen atom) | 94.1
C-H: O=C(O)CC(=O)C[CH]O + [H] (hydrogen atom) | 93.9
O-H: [O]CCC(=O)CC(=O)O + [H] (hydrogen atom) | 107.8

CSC(CN)CS

C-S: [CH3] (methyl radical) + NCC([S])CS | 73.4
C-S: C[S] + NC[CH]CS | 71.4
C-C: CS[CH]CS + [CH2]N | 74.6
C-N: [CH2]C(CS)SC + [NH2] (amino radical) | 85.5
C-C: CS[CH]CN + [CH2]S | 76.8
C-S: [CH2]C(CN)SC + [SH] (sulfanyl radical) | 74.2
C-H: [CH2]SC(CN)CS + [H] (hydrogen atom) | 93.0
C-H: CS[C](CN)CS + [H] (hydrogen atom) | 92.1
C-H: CSC([CH]N)CS + [H] (hydrogen atom) | 91.1
N-H: CSC(C[NH])CS + [H] (hydrogen atom) | 99.3
C-H: CSC([CH]S)CN + [H] (hydrogen atom) | 93.0
S-H: CSC(CN)C[S] + [H] (hydrogen atom) | 86.7

CC(C)(C)C1CCC1=O

C-C: [CH3] (methyl radical) + C[C](C)C1CCC1=O | 87.0
C-C: C[C](C)C (tert-butyl radical) + O=C1[CH]CC1 | 81.0
C-H: [CH2]C(C)(C)C1CCC1=O + [H] (hydrogen atom) | 102.0
C-H: CC(C)(C)[C]1CCC1=O + [H] (hydrogen atom) | 89.9
C-H: CC(C)(C)C1[CH]CC1=O + [H] (hydrogen atom) | 100.5
C-H: CC(C)(C)C1C[CH]C1=O + [H] (hydrogen atom) | 93.5

CS(=O)(=O)c1cccc(C(F)(F)F)n1

C-S: [CH3] (methyl radical) + O=[S](=O)c1cccc(C(F)(F)F)n1 | 73.9
C-S: C[S](=O)=O + FC(F)(F)c1ccc[c]n1 | 76.1
C-C: CS(=O)(=O)c1ccc[c]n1 + F[C](F)F | 104.2
C-F: CS(=O)(=O)c1cccc([C](F)F)n1 + [F] (fluorine atom) | 118.2
C-H: [CH2]S(=O)(=O)c1cccc(C(F)(F)F)n1 + [H] (hydrogen atom) | 104.9
C-H: CS(=O)(=O)c1[c]ccc(C(F)(F)F)n1 + [H] (hydrogen atom) | 116.5
C-H: CS(=O)(=O)c1c[c]cc(C(F)(F)F)n1 + [H] (hydrogen atom) | 113.3
C-H: CS(=O)(=O)c1cc[c]c(C(F)(F)F)n1 + [H] (hydrogen atom) | 115.2